# Computed effects of one substituent (isolated molecules, 298.15 K, ±0.5 kcal/mol)

## Bond dissociation enthalpy

substituent: molecule; product; bond dissociation enthalpy (kcal/mol)
vinyl: C=CC1CCN([N+](=O)[O-])C1; C=C[C]1CCN([N+](=O)[O-])C1 + [H]; 83.4
phenyl: O=[N+]([O-])N1CCC(c2ccccc2)C1; O=[N+]([O-])N1CC[C](c2ccccc2)C1 + [H]; 85.4
ethynyl: C#CC1CCN([N+](=O)[O-])C1; C#C[C]1CCN([N+](=O)[O-])C1 + [H]; 86.8
formyl: O=CC1CCN([N+](=O)[O-])C1; O=C[C]1CCN([N+](=O)[O-])C1 + [H]; 88.4
acetyl: CC(=O)C1CCN([N+](=O)[O-])C1; CC(=O)[C]1CCN([N+](=O)[O-])C1 + [H]; 88.6
cyano: N#CC1CCN([N+](=O)[O-])C1; N#C[C]1CCN([N+](=O)[O-])C1 + [H]; 90.1
carboxy: O=C(O)C1CCN([N+](=O)[O-])C1; O=C(O)[C]1CCN([N+](=O)[O-])C1 + [H]; 90.6
dimethylamino: CN(C)C1CCN([N+](=O)[O-])C1; CN(C)[C]1CCN([N+](=O)[O-])C1 + [H]; 90.9
methoxycarbonyl: COC(=O)C1CCN([N+](=O)[O-])C1; COC(=O)[C]1CCN([N+](=O)[O-])C1 + [H]; 91.0
amino: NC1CCN([N+](=O)[O-])C1; N[C]1CCN([N+](=O)[O-])C1 + [H]; 91.3
methylthio: CSC1CCN([N+](=O)[O-])C1; CS[C]1CCN([N+](=O)[O-])C1 + [H]; 91.7
carbamoyl: NC(=O)C1CCN([N+](=O)[O-])C1; NC(=O)[C]1CCN([N+](=O)[O-])C1 + [H]; 92.1
mercapto: O=[N+]([O-])N1CCC(S)C1; O=[N+]([O-])N1CC[C](S)C1 + [H]; 92.7
acetamido: CC(=O)NC1CCN([N+](=O)[O-])C1; CC(=O)N[C]1CCN([N+](=O)[O-])C1 + [H]; 93.8
nitro: O=[N+]([O-])C1CCN([N+](=O)[O-])C1; O=[N+]([O-])[C]1CCN([N+](=O)[O-])C1 + [H]; 95.1
cyclopropyl: O=[N+]([O-])N1CCC(C2CC2)C1; O=[N+]([O-])N1CC[C](C2CC2)C1 + [H]; 95.3
hydroxy: O=[N+]([O-])N1CCC(O)C1; O=[N+]([O-])N1CC[C](O)C1 + [H]; 95.8
methoxy: COC1CCN([N+](=O)[O-])C1; CO[C]1CCN([N+](=O)[O-])C1 + [H]; 96.0
tert-butyl: CC(C)(C)C1CCN([N+](=O)[O-])C1; CC(C)(C)[C]1CCN([N+](=O)[O-])C1 + [H]; 96.0
chloro: O=[N+]([O-])N1CCC(Cl)C1; O=[N+]([O-])N1CC[C](Cl)C1 + [H]; 96.4
methyl: CC1CCN([N+](=O)[O-])C1; C[C]1CCN([N+](=O)[O-])C1 + [H]; 96.4
aminomethyl: NCC1CCN([N+](=O)[O-])C1; NC[C]1CCN([N+](=O)[O-])C1 + [H]; 96.7
ethyl: CCC1CCN([N+](=O)[O-])C1; CC[C]1CCN([N+](=O)[O-])C1 + [H]; 96.9
benzyl: O=[N+]([O-])N1CCC(Cc2ccccc2)C1; O=[N+]([O-])N1CC[C](Cc2ccccc2)C1 + [H]; 96.9
isopropyl: CC(C)C1CCN([N+](=O)[O-])C1; CC(C)[C]1CCN([N+](=O)[O-])C1 + [H]; 97.2
bromo: O=[N+]([O-])N1CCC(Br)C1; O=[N+]([O-])N1CC[C](Br)C1 + [H]; 97.2
hydroxymethyl: O=[N+]([O-])N1CCC(CO)C1; O=[N+]([O-])N1CC[C](CO)C1 + [H]; 98.0
methylsulfonyl: CS(=O)(=O)C1CCN([N+](=O)[O-])C1; CS(=O)(=O)[C]1CCN([N+](=O)[O-])C1 + [H]; 98.2
H: O=[N+]([O-])N1CCCC1; O=[N+]([O-])N1C[CH]CC1 + [H]; 98.5
trifluoromethyl: O=[N+]([O-])N1CCC(C(F)(F)F)C1; O=[N+]([O-])N1CC[C](C(F)(F)F)C1 + [H]; 99.4
acetoxy: CC(=O)OC1CCN([N+](=O)[O-])C1; CC(=O)O[C]1CCN([N+](=O)[O-])C1 + [H]; 99.5
fluoro: O=[N+]([O-])N1CCC(F)C1; O=[N+]([O-])N1CC[C](F)C1 + [H]; 100.6

trimethylsilyl: CC(=O)OC(CN)C[Si](C)(C)C; CC(=O)O[C](CN)C[Si](C)(C)C + [H]; 98.4
aminomethyl: CC(=O)OC(CN)CCN; CC(=O)O[C](CN)CCN + [H]; 98.6
acetamido: CC(=O)NCC(CN)OC(C)=O; CC(=O)NC[C](CN)OC(C)=O + [H]; 99.4
isopropenyl: C=C(C)CC(CN)OC(C)=O; C=C(C)C[C](CN)OC(C)=O + [H]; 99.8
H: CC(=O)OC(C)CN; C[C](CN)OC(C)=O + [H]; 99.9
4-aminophenyl: CC(=O)OC(CN)Cc1ccc(N)cc1; CC(=O)O[C](CN)Cc1ccc(N)cc1 + [H]; 100.2
ethynyl: C#CCC(CN)OC(C)=O; C#CC[C](CN)OC(C)=O + [H]; 100.4

## Deprotonation enthalpy

substituent: molecule; product; deprotonation enthalpy (kcal/mol)
nitro: CCCC(N)C[N+](=O)[O-]; CCCC(N)[CH-][N+](=O)[O-]; 353.0
formyl: CCCC(N)CC=O; CCCC(N)[CH-]C=O; 358.7
acetyl: CCCC(N)CC(C)=O; CCCC(N)[CH-]C(C)=O; 363.1
methylsulfonyl: CCCC(N)CS(C)(=O)=O; CCCC(N)[CH-]S(C)(=O)=O; 363.4
carboxy: CCCC(N)CC(=O)O; CCCC(N)[CH-]C(=O)O; 365.1
methoxycarbonyl: CCCC(N)CC(=O)OC; CCCC(N)[CH-]C(=O)OC; 367.6
cyano: CCCC(N)CC#N; CCCC(N)[CH-]C#N; 370.6
carbamoyl: CCCC(N)CC(N)=O; CCCC(N)[CH-]C(N)=O; 371.4